**Enthalpies of isomers, computed (gas phase, 298.15 K)**

C9H13NO2 (±0.9 kJ/mol):

isomer	enthalpy above the lowest of these (kJ/mol)
CC(C)(C)[C@H](O)/C=C\C(=O)C#N	13.9
CC(C)(C)[C@H](O)/C=C/C(=O)C#N	0.0

C7H8N2O2 (±2 kJ/mol):

isomer	enthalpy above the lowest of these (kJ/mol)
CCc1cc([N+](=O)[O-])ccn1	306.0
CCc1ccc([N+](=O)[O-])cn1	304.9
COC(=O)c1ccc(N)cn1	32.4
NC(=O)c1ccnc(CO)c1	10.1
CC(=O)Oc1ccc(N)nc1	10.0
NCc1ccc(C(=O)O)nc1	0.0

C7H11F3 (±1.9 kJ/mol):

isomer	enthalpy above the lowest of these (kJ/mol)
C[C@H](CC1CC1)C(F)(F)F	107.1
CC(C)[C@H]1C[C@@H]1C(F)(F)F	97.5
FC(F)(F)C1CCCCC1	0.0

C10H12O3Si (±3 kJ/mol):

isomer	enthalpy above the lowest of these (kJ/mol)
O=C([SiH3])/C=C/[C@H](O)Oc1ccccc1	99.5
COc1ccc(C(=O)CC(=O)[SiH3])cc1	55.0
O=C(/C=C/Oc1ccccc1)OC[SiH3]	51.2
O=C(/C=C(\O)[SiH3])COc1ccccc1	47.5
O=C1OC[C@H]([SiH3])[C@@H]1Oc1ccccc1	0.0

C8H13NOS (±0.9 kJ/mol):

isomer	enthalpy above the lowest of these (kJ/mol)
CC(=O)N1CC[C@H]2CSC[C@@H]21	30.2
CC(=O)N1CC[C@H]2CSC[C@H]21	0.0

C10H15NO2Si (±1 kJ/mol):

isomer	enthalpy above the lowest of these (kJ/mol)
C[Si](C)(C)/C=N\C(=O)Cc1ccco1	2.3
C[Si](C)(C)/C=N/C(=O)Cc1ccco1	0.0

C14H16O2 (±3 kJ/mol):

isomer	enthalpy above the lowest of these (kJ/mol)
O=C[C@H](/C=C\Oc1ccccc1)C1CCC1	188.9
C=CC/C=C/C(=O)OCc1ccc(C)cc1	73.4
CCOc1cc(CCO)cc2ccccc12	0.0

C9H16O3 (±0.9 kJ/mol):

isomer	enthalpy above the lowest of these (kJ/mol)
CC(C)(C)COC(=O)/C=C\CO	1.7
CC(C)(C)COC(=O)/C=C/CO	0.0